## Calculated electron affinities of radicals (gas phase, 298.15 K, ±0.5 kcal/mol)

| radical | anion | electron affinity (kcal/mol) |
| --- | --- | --- |
| CC(=O)C=C(O)[CH]C#N | CC(=O)C=C(O)[CH-]C#N | 68.5 |
| CC(=O)C=C([O])CC#N | CC(=O)C=C([O-])CC#N | 78.3 |